Calculated reaction enthalpies from bond strengths (gas phase, 298.15 K, bond dissociation enthalpies in kJ/mol, ±2 kJ/mol):

CC(C)CCOC=O + chloromethane, CCl → CCCC(C)C + O=COCl: ΔH 155.6 kJ/mol
  broken: C-O in CC(C)CCOC=O 385.9, C-Cl in chloromethane, CCl 349.7
  formed: C-C in CCCC(C)C 373.0, O-Cl in O=COCl 207.0